Calculated conformers (isolated molecules, atoms numbered as in the SMILES, hydrogens last, machine-learned potential, ±0.4 kJ/mol)

CO[SiH2][S@](C)=O:

conformer,shape,relative energy (kJ/mol)
1,C1-O2-Si3-S4 70°; O2-Si3-S4-C5 57°,0.0
2,C1-O2-Si3-S4 -68°; O2-Si3-S4-C5 171°,1.0
3,C1-O2-Si3-S4 -78°; O2-Si3-S4-C5 -66°,5.3
4,C1-O2-Si3-S4 81°; O2-Si3-S4-C5 -67°,7.3

C#CN1C[C@H](CO)CC1=O:

conformer,shape,relative energy (kJ/mol)
1,C4-C5-C6-O7 64°; C5-C6-O7-H17 -176°,0.0
2,C4-C5-C6-O7 59°; C5-C6-O7-H17 179°,1.5
3,C4-C5-C6-O7 -179°; C5-C6-O7-H17 173°,2.3
4,C4-C5-C6-O7 179°; C5-C6-O7-H17 180°,4.1
5,C4-C5-C6-O7 176°; C5-C6-O7-H17 68°,6.0